Enthalpies of isomers, calculated (gas phase, 298.15 K, ±0.2 kcal/mol):

C12H22FN3S:

isomer: enthalpy above the lowest of these (kcal/mol)
NC[C@]1(C[C@H]2CN[C@H]3NC[C@@H]3C2)SCC[C@@H]1F: 14.0
NC[C@]1(C[C@H]2CN[C@H]3NC[C@@H]3C2)SCC[C@H]1F: 10.9
NC[C@]1(C[C@H]2CN[C@@H]3NC[C@H]3C2)SCC[C@H]1F: 10.5
NC[C@]1(C[C@H]2CN[C@H]3NC[C@H]3C2)SCC[C@@H]1F: 0.0

C11H21F:

CC(C)(C)[C@H]1CCC[C@H](F)CC1: 0.6
CC(C)(C)[C@H]1CCC[C@@H](F)CC1: 0.0

C6H7NO5:

O=C(/C=C(/O)[N+](=O)[O-])C[C@H]1CO1: 8.7
O=C(/C=C(\O)[N+](=O)[O-])C[C@H]1CO1: 0.0

C6H9F2NO:

C=CO[C@H](/C=C/N)C(F)F: 0.9
C=CO[C@H](/C=C\N)C(F)F: 0.0